Deprotonation enthalpies, computed (isolated molecules, 298.15 K, from a machine-learned potential, ±0.5 kcal/mol)

**CC(C)CNC(=O)OCC(=O)O**

ion formed: atom | deprotonation enthalpy (kcal/mol)
CC(C)CNC(=O)OCC(=O)[O-]: O | 335.0
CC(C)C[N-]C(=O)OCC(=O)O: N | 342.3
CC(C)CNC(=O)O[CH-]C(=O)O: C | 364.8

**C=CC(O)C(=O)OCC1CC1**

C=C[C-](O)C(=O)OCC1CC1: C | 353.3
C=CC([O-])C(=O)OCC1CC1: O | 367.9